Computed enthalpies of isomers (isolated molecules, 298.15 K, ±1 kJ/mol)

C10H21N3O2

isomer	relative enthalpy (kJ/mol)
CC(C)(C)[C@H]1C[C@H](NO)[C@H]1NC(=O)CN	25
CC(C)(C)[C@H]1C[C@@H](NO)[C@H]1NC(=O)CN	18
CC(C)(C)[C@H]1C[C@H](NO)[C@@H]1NC(=O)CN	14
CC(C)(C)[C@H]1C[C@@H](NO)[C@@H]1NC(=O)CN	0

C5H6N2O4

isomer	relative enthalpy (kJ/mol)
O=C1N[C@H]([C@@H]2CO2)[C@@H]1[N+](=O)[O-]	5
O=C1N[C@H]([C@H]2CO2)[C@@H]1[N+](=O)[O-]	3
O=C1N[C@H]([C@@H]2CO2)[C@H]1[N+](=O)[O-]	1
O=C1N[C@H]([C@H]2CO2)[C@H]1[N+](=O)[O-]	0

C15H23N3O3S

isomer	relative enthalpy (kJ/mol)
C[C@H]1C[C@H]2CCO[C@]2(NS(=O)(=O)[C@@H]2CCCc3nc[nH]c32)C1	52
C[C@H]1C[C@H]2CCO[C@]2(NS(=O)(=O)[C@H]2CCCc3nc[nH]c32)C1	51
C[C@H]1C[C@H]2CCO[C@@]2(NS(=O)(=O)[C@H]2CCCc3nc[nH]c32)C1	4
C[C@H]1C[C@@H]2CCO[C@]2(NS(=O)(=O)[C@H]2CCCc3nc[nH]c32)C1	0

C8H9NO2

isomer	relative enthalpy (kJ/mol)
C#CC/C=N\C(=O)C[C@H]1CO1	1
C#CC/C=N/C(=O)C[C@H]1CO1	0

C13H9N3S

isomer	relative enthalpy (kJ/mol)
C(=N/c1nccc2csnc12)/c1ccccc1	18
C(=N\c1nccc2csnc12)/c1ccccc1	0

C13H22N6O4

isomer	relative enthalpy (kJ/mol)
CN[C@H](Cc1n[nH]nc1C=O)[C@H]1C[C@@](N)(O)[C@@H](C(=O)OC)CN1	16
CN[C@H](Cc1n[nH]nc1C=O)[C@H]1C[C@](N)(O)[C@@H](C(=O)OC)CN1	12
CN[C@H](Cc1n[nH]nc1C=O)[C@H]1C[C@](N)(O)[C@H](C(=O)OC)CN1	1
CN[C@H](Cc1n[nH]nc1C=O)[C@H]1C[C@@](N)(O)[C@H](C(=O)OC)CN1	0

C3H4F3NO

isomer	relative enthalpy (kJ/mol)
C/[N+]([O-])=C\C(F)(F)F	4
C/[N+]([O-])=C/C(F)(F)F	0

C9H16O2

isomer	relative enthalpy (kJ/mol)
COC[C@H]1C=CCC[C@@H]1CO	3
COC[C@H]1C=CCC[C@H]1CO	0